**Computed enthalpies of homolysis of CC(=O)NC(N)(C#N)CCCO (isolated molecules, 298.15 K, ±2 kJ/mol)**

{"bond": "C-N", "radicals_formed": "CC(=O)N[C](C#N)CCCO + [NH2]", "enthalpy_of_homolysis_kj_per_mol": 315.9}
{"bond": "C-C", "radicals_formed": "CC(=O)N[C](N)C#N + [CH2]CCO", "enthalpy_of_homolysis_kj_per_mol": 325.0}
{"bond": "C-N", "radicals_formed": "CC([NH])=O + N#C[C](N)CCCO", "enthalpy_of_homolysis_kj_per_mol": 336.7}
{"bond": "C-C", "radicals_formed": "[CH2]CC(N)(C#N)NC(C)=O + [CH2]O", "enthalpy_of_homolysis_kj_per_mol": 368.3}
{"bond": "C-C", "radicals_formed": "[CH3] + N#CC(N)(CCCO)N[C]=O", "enthalpy_of_homolysis_kj_per_mol": 377.3}
{"bond": "C-C", "radicals_formed": "[CH2]C(N)(C#N)NC(C)=O + [CH2]CO", "enthalpy_of_homolysis_kj_per_mol": 396.5}
{"bond": "C-O", "radicals_formed": "[CH2]CCC(N)(C#N)NC(C)=O + [OH]", "enthalpy_of_homolysis_kj_per_mol": 404.4}
{"bond": "C-H", "radicals_formed": "CC(=O)NC(N)(C#N)CC[CH]O + [H]", "enthalpy_of_homolysis_kj_per_mol": 406.0}
{"bond": "C-N", "radicals_formed": "C[C]=O + N#CC([NH])(N)CCCO", "enthalpy_of_homolysis_kj_per_mol": 406.5}
{"bond": "C-H", "radicals_formed": "CC(=O)NC(N)(C#N)C[CH]CO + [H]", "enthalpy_of_homolysis_kj_per_mol": 410.2}
{"bond": "C-H", "radicals_formed": "[CH2]C(=O)NC(N)(C#N)CCCO + [H]", "enthalpy_of_homolysis_kj_per_mol": 411.9}
{"bond": "C-H", "radicals_formed": "CC(=O)NC(N)(C#N)[CH]CCO + [H]", "enthalpy_of_homolysis_kj_per_mol": 419.4}
{"bond": "N-H", "radicals_formed": "CC(=O)NC([NH])(C#N)CCCO + [H]", "enthalpy_of_homolysis_kj_per_mol": 436.4}
{"bond": "C-C", "radicals_formed": "CC(=O)N[C](N)CCCO + [C]#N", "enthalpy_of_homolysis_kj_per_mol": 441.7}
{"bond": "O-H", "radicals_formed": "CC(=O)NC(N)(C#N)CCC[O] + [H]", "enthalpy_of_homolysis_kj_per_mol": 444.3}
{"bond": "N-H", "radicals_formed": "CC(=O)[N]C(N)(C#N)CCCO + [H]", "enthalpy_of_homolysis_kj_per_mol": 453.7}